# Electron affinities of radicals, computed (gas phase, 298.15 K, from a machine-learned potential, ±2 kJ/mol)

radical: anion; electron affinity (kJ/mol)
O=S(=O)([CH]Cl)NCCO: O=S(=O)([CH-]Cl)NCCO; 252
O=S(=O)(CCl)[N]CCO: O=S(=O)(CCl)[N-]CCO; 343
[CH2]C(=O)CN1CC1CC(=O)O: [CH2-]C(=O)CN1CC1CC(=O)O; 270
CC(=O)[CH]N1CC1CC(=O)O: CC(=O)[CH-]N1CC1CC(=O)O; 191
CC(=O)CN1CC1[CH]C(=O)O: CC(=O)CN1CC1[CH-]C(=O)O; 218
CC(=O)CN1CC1CC([O])=O: CC(=O)CN1CC1CC(=O)[O-]; 368